# Conformers, computed (gas phase, atoms numbered as in the SMILES, hydrogens last, machine-learned potential, ±0.1 kcal/mol)

## O=C(CB(O)O)C[C@H](O)c1ccccc1

conformer	shape	ΔE (kcal/mol)
1	O1-C2-C3-B4 -45°; C2-C3-B4-O5 29°; C3-B4-O5-H18 -3°; C3-B4-O6-H19 -178°; O1-C2-C7-C8 11°; hydrogen bond O5-H···O1 1.95 Å	0.00
2	O1-C2-C3-B4 67°; C2-C3-B4-O5 143°; C3-B4-O5-H18 -6°; C3-B4-O6-H19 3°; O1-C2-C7-C8 -83°; hydrogen bond O6-H···O1 2.09 Å	2.24
3	O1-C2-C3-B4 -50°; C2-C3-B4-O5 -151°; C3-B4-O5-H18 3°; C3-B4-O6-H19 -3°; O1-C2-C7-C8 16°; hydrogen bond O6-H···O1 1.97 Å	2.93
4	O1-C2-C3-B4 -95°; C2-C3-B4-O5 -23°; C3-B4-O5-H18 180°; C3-B4-O6-H19 179°; O1-C2-C7-C8 14°; hydrogen bond O9-H···O1 2.01 Å	3.97

## O=C(CB(O)O)C[C@H](O)c1cccs1

conformer	shape	ΔE (kcal/mol)
1	O1-C2-C3-B4 32°; C2-C3-B4-O5 -23°; C3-B4-O5-H17 3°; C3-B4-O6-H18 178°; O1-C2-C7-C8 7°; hydrogen bond O5-H···O1 1.93 Å; hydrogen bond O9-H···O1 2.09 Å	0.00
2	O1-C2-C3-B4 -32°; C2-C3-B4-O5 -159°; C3-B4-O5-H17 -178°; C3-B4-O6-H18 -2°; O1-C2-C7-C8 -117°; hydrogen bond O6-H···O1 1.89 Å	4.10
3	O1-C2-C3-B4 -104°; C2-C3-B4-O5 98°; C3-B4-O5-H17 -176°; C3-B4-O6-H18 167°; O1-C2-C7-C8 47°	6.88
4	O1-C2-C3-B4 -94°; C2-C3-B4-O5 149°; C3-B4-O5-H17 178°; C3-B4-O6-H18 180°; O1-C2-C7-C8 -122°	10.66

## O=C(CC(F)F)C[C@H](O)C1CC1

conformer	shape	ΔE (kcal/mol)
1	O1-C2-C3-C4 -8°; C2-C3-C4-F5 -74°; O1-C2-C7-C8 -72°; C2-C7-C8-O9 -61°; C7-C8-O9-H19 -174°	0.00
2	O1-C2-C3-C4 67°; C2-C3-C4-F5 -179°; O1-C2-C7-C8 -6°; C2-C7-C8-O9 59°; C7-C8-O9-H19 -66°; hydrogen bond O9-H···O1 2.15 Å	0.46
3	O1-C2-C3-C4 34°; C2-C3-C4-F5 -174°; O1-C2-C7-C8 -2°; C2-C7-C8-O9 58°; C7-C8-O9-H19 -66°; hydrogen bond O9-H···O1 2.15 Å	0.47
4	O1-C2-C3-C4 6°; C2-C3-C4-F5 -168°; O1-C2-C7-C8 80°; C2-C7-C8-O9 57°; C7-C8-O9-H19 -169°	0.62
5	O1-C2-C3-C4 -144°; C2-C3-C4-F5 59°; O1-C2-C7-C8 -2°; C2-C7-C8-O9 -60°; C7-C8-O9-H19 66°; hydrogen bond O9-H···O1 2.15 Å	0.96

## O=C(CC(F)F)C[C@H](O)CCl

conformer	shape	ΔE (kcal/mol)
1	O1-C2-C3-C4 -23°; C2-C3-C4-F5 173°; O1-C2-C7-C8 -19°; C2-C7-C8-O9 62°; C7-C8-O9-H18 -54°; hydrogen bond O9-H···O1 2.07 Å	0.00
2	O1-C2-C3-C4 17°; C2-C3-C4-F5 -172°; O1-C2-C7-C8 -10°; C2-C7-C8-O9 58°; C7-C8-O9-H18 -57°; hydrogen bond O9-H···O1 2.05 Å	0.46
3	O1-C2-C3-C4 -10°; C2-C3-C4-F5 170°; O1-C2-C7-C8 84°; C2-C7-C8-O9 60°; C7-C8-O9-H18 -175°	0.99
4	O1-C2-C3-C4 33°; C2-C3-C4-F5 -173°; O1-C2-C7-C8 2°; C2-C7-C8-O9 -170°; C7-C8-O9-H18 -176°	1.06
5	O1-C2-C3-C4 -122°; C2-C3-C4-F5 49°; O1-C2-C7-C8 -22°; C2-C7-C8-O9 64°; C7-C8-O9-H18 -54°; hydrogen bond O9-H···O1 2.06 Å	1.33

## O=C(CC(F)F)C[C@H](O)c1ccccc1

conformer	shape	ΔE (kcal/mol)
1	O1-C2-C3-C4 -64°; C2-C3-C4-F5 -64°; O1-C2-C7-C8 4°; C2-C7-C8-O9 -61°; C7-C8-O9-H22 65°; hydrogen bond O9-H···O1 2.12 Å	0.00
2	O1-C2-C3-C4 -9°; C2-C3-C4-F5 -73°; O1-C2-C7-C8 -62°; C2-C7-C8-O9 67°; C7-C8-O9-H22 -38°; hydrogen bond O9-H···O1 2.01 Å	0.44
3	O1-C2-C3-C4 23°; C2-C3-C4-F5 -172°; O1-C2-C7-C8 19°; C2-C7-C8-O9 -167°; C7-C8-O9-H22 -175°	1.24
4	O1-C2-C3-C4 91°; C2-C3-C4-F5 69°; O1-C2-C7-C8 -22°; C2-C7-C8-O9 64°; C7-C8-O9-H22 -57°; hydrogen bond O9-H···O1 2.04 Å	1.38
5	O1-C2-C3-C4 -92°; C2-C3-C4-F5 -179°; O1-C2-C7-C8 -70°; C2-C7-C8-O9 66°; C7-C8-O9-H22 -33°; hydrogen bond O9-H···O1 2.05 Å	1.55